**Vibrations (computed, isolated molecules, harmonic)**

CO/C=C\[C@H]1C[C@@H]1C(=O)O, C7H10O3

Frequencies (harmonic, cm-1): 17, 48, 60, 73, 159, 173, 214, 281, 346, 376, 437, 546, 605, 633, 721, 731, 765, 820, 841, 915, 930, 955, 1007, 1041, 1079, 1110, 1115, 1155, 1162, 1170, 1184, 1218, 1232, 1296, 1300, 1365, 1424, 1458, 1486, 1505, 1506, 1514, 1713, 1803, 3024, 3093, 3148, 3154, 3156, 3161, 3194, 3220, 3248, 3772
Zero-point energy: 102.4 kcal/mol
Entropy at 298.15 K (vibrations below 60 cm^-1 counted as 60): 433.3 J/(mol K)
Rotational constants (GHz): 1.929, 0.875, 0.665

CO/C=C/[C@H]1C[C@H]1C1CCC1, C10H16O

Frequencies (harmonic, cm-1): 40, 55, 66, 130, 152, 186, 243, 263, 279, 316, 320, 402, 492, 562, 634, 667, 769, 782, 825, 833, 870, 887, 925, 935, 951, 962, 968, 988, 1014, 1041, 1066, 1075, 1086, 1128, 1144, 1180, 1184, 1202, 1206, 1224, 1252, 1257, 1263, 1268, 1280, 1284, 1311, 1323, 1361, 1406, 1446, 1476, 1480, 1488, 1500, 1501, 1514, 1517, 1706, 3019, 3055, 3059, 3068, 3083, 3084, 3106, 3114, 3129, 3133, 3140, 3144, 3157, 3177, 3204, 3230
Zero-point energy: 150.9 kcal/mol
Entropy at 298.15 K (vibrations below 60 cm^-1 counted as 60): 444.3 J/(mol K)
Rotational constants (GHz): 1.915, 0.572, 0.494

CO/C=C/[C@H]1C[C@@H]1C1CCC1, C10H16O

Frequencies (harmonic, cm-1): 42, 57, 72, 110, 141, 173, 247, 261, 278, 324, 354, 411, 426, 476, 613, 627, 760, 786, 815, 865, 901, 915, 919, 934, 943, 953, 962, 982, 1005, 1050, 1060, 1081, 1107, 1121, 1173, 1184, 1201, 1218, 1218, 1229, 1241, 1254, 1255, 1258, 1272, 1285, 1292, 1318, 1353, 1400, 1454, 1477, 1482, 1491, 1502, 1504, 1517, 1520, 1712, 3018, 3033, 3053, 3057, 3067, 3082, 3113, 3116, 3130, 3133, 3136, 3148, 3157, 3179, 3196, 3226
Zero-point energy: 150.7 kcal/mol
Entropy at 298.15 K (vibrations below 60 cm^-1 counted as 60): 447.9 J/(mol K)
Rotational constants (GHz): 2.779, 0.404, 0.380

CO/C=C/[C@H]1C[C@H]1C=O, C7H10O2

Frequencies (harmonic, cm-1): 62, 66, 118, 168, 234, 260, 278, 316, 327, 427, 505, 540, 629, 811, 834, 861, 877, 930, 973, 987, 1034, 1043, 1082, 1113, 1141, 1184, 1200, 1209, 1221, 1262, 1319, 1350, 1365, 1410, 1440, 1477, 1495, 1503, 1516, 1707, 1767, 2935, 3023, 3091, 3147, 3147, 3163, 3188, 3200, 3200, 3242
Zero-point energy: 99.2 kcal/mol
Entropy at 298.15 K (vibrations below 60 cm^-1 counted as 60): 402.4 J/(mol K)
Rotational constants (GHz): 2.851, 0.845, 0.717

CO/C=C/[C@H]1C[C@H]1CC#N, C8H11NO

Frequencies (harmonic, cm-1): 36, 64, 94, 126, 189, 240, 270, 282, 331, 348, 362, 472, 494, 569, 639, 803, 826, 841, 881, 894, 960, 973, 975, 1008, 1067, 1072, 1121, 1142, 1158, 1183, 1208, 1229, 1259, 1272, 1320, 1327, 1363, 1404, 1432, 1469, 1478, 1502, 1503, 1516, 1708, 2295, 3024, 3066, 3092, 3112, 3146, 3147, 3163, 3178, 3186, 3199, 3237
Zero-point energy: 110.4 kcal/mol
Entropy at 298.15 K (vibrations below 60 cm^-1 counted as 60): 423.0 J/(mol K)
Rotational constants (GHz): 1.688, 0.912, 0.658